Enthalpies of isomers, computed (gas phase, 298.15 K):

**C10H16O (±0.009 eV)**

| isomer | enthalpy above the lowest of these (eV) |
| --- | --- |
| C=C[C@@H]1CC[C@@H](C(C)C)C1=O | 0.000 |
| C=C[C@@H]1CC[C@H](C(C)C)C1=O | 0.029 |

**C8H19NOS (±0.02 eV)**

| isomer | enthalpy above the lowest of these (eV) |
| --- | --- |
| C[S@@](=O)[C@H](CN)CC(C)(C)C | 0.000 |
| C[S@@](=O)C[C@@H](CN)C(C)(C)C | 0.083 |

**C12H17F2N5O (±0.013 eV)**

| isomer | enthalpy above the lowest of these (eV) |
| --- | --- |
| O=C(N[C@@H]1NC[C@@H]2[C@@H]1CCC[C@H]2C(F)F)n1cnnc1 | 0.000 |
| O=C(N[C@@H]1NC[C@@H]2[C@H]1CCC[C@@H]2C(F)F)n1cnnc1 | 0.010 |
| O=C(N[C@@H]1NC[C@@H]2[C@@H]1CCC[C@@H]2C(F)F)n1cnnc1 | 0.144 |
| O=C(N[C@@H]1NC[C@@H]2[C@H]1CCC[C@H]2C(F)F)n1cnnc1 | 0.162 |

**C10H13NO2 (±0.01 eV)**

| isomer | enthalpy above the lowest of these (eV) |
| --- | --- |
| N#CC/C(O)=C/C(=O)CC1CCC1 | 0.000 |
| N#CC/C(O)=C\C(=O)CC1CCC1 | 0.467 |